Enthalpies of isomers of C7H7F3O3S, computed (gas phase, 298.15 K, ±0.2 kcal/mol)

| isomer | enthalpy above the lowest of these (kcal/mol) |
| --- | --- |
| C=C[C@@H](S/C=C\OC(F)(F)F)C(=O)O | 0.0 |
| C=C[C@@H](S/C=C/OC(F)(F)F)C(=O)O | 0.3 |